## Reaction enthalpies from bond strengths (computed, gas phase, 298.15 K, bond dissociation enthalpies in kJ/mol, from a machine-learned potential, ±2 kJ/mol)

OCCCCCO + BrBr → OCBr + OCCCCBr; broken C-C in OCCCCCO 364, Br-Br in BrBr 192; formed C-Br in OCBr 287, C-Br in OCCCCBr 301; ΔH 556 - 588 = -32 kJ/mol

CC=CP(=O)(OC)OC + CCl → C + CC=CP(=O)(OC)OCCl; broken H-C in CC=CP(=O)(OC)OC 414, C-Cl in CCl 350; formed H-C in C 438, C-Cl in CC=CP(=O)(OC)OCCl 341; ΔH 764 - 779 = -15 kJ/mol

O=S(=O)(NCS)c1cccc(F)c1 + O → O=S(=O)(O)c1cccc(F)c1 + NCS; broken S-N in O=S(=O)(NCS)c1cccc(F)c1 305, O-H in O 496; formed S-O in O=S(=O)(O)c1cccc(F)c1 372, N-H in NCS 421; ΔH 801 - 793 = 8 kJ/mol